Geometry (calculated, gas phase, Å, at the energy minimum)

NN[C@@H]1CC[C@@]2(N)CO[C@](C=O)(NO)C[C@H]2C1, C10H20N4O3:

37
NN[C@@H]1CC[C@@]2(N)CO[C@](C=O)(NO)C[C@H]2C1 C10H20N4O3
N 2.5902 0.9429 3.4165
N 2.2658 -0.3245 2.8502
C 1.1732 -0.2933 1.8832
C 0.7136 -1.7196 1.6164
C -0.3611 -1.7692 0.5354
C 0.1099 -1.1267 -0.7761
N 1.1913 -1.8703 -1.4264
C -1.0237 -1.0873 -1.7964
O -2.1011 -0.2547 -1.3894
C -1.7297 1.0887 -1.2261
C -2.9813 1.7917 -0.7028
O -2.9948 2.9783 -0.4962
N -1.3033 1.6661 -2.4922
O -2.4578 1.7494 -3.3407
C -0.5931 1.2346 -0.2167
C 0.5895 0.3125 -0.5262
C 1.6365 0.3689 0.5894
H 3.2601 1.3915 2.8083
H 1.7665 1.5394 3.4541
H 2.0008 -0.9173 3.6259
H 0.3219 0.2753 2.2934
H 0.3355 -2.1651 2.5395
H 1.5839 -2.3098 1.3177
H -0.6434 -2.8057 0.3330
H -1.2649 -1.2651 0.8848
H 0.9181 -2.8386 -1.5508
H 2.0213 -1.8826 -0.8488
H -1.4559 -2.0801 -1.9250
H -0.6156 -0.7485 -2.7498
H -3.8515 1.1440 -0.5113
H -1.0776 2.6400 -2.3127
H -2.2600 1.1151 -4.0328
H -1.0076 1.0139 0.7677
H -0.2658 2.2759 -0.1890
H 1.0512 0.6501 -1.4562
H 2.5559 -0.1320 0.2746
H 1.9030 1.4120 0.7753

Rotational constants (GHz): 0.791, 0.305, 0.257

NN[C@@H]1CC[C@@H]2[C@@H](C1)[C@@H](B(O)O)CC[C@H]2C(F)(F)F, C11H20BF3N2O2:

39
NN[C@@H]1CC[C@@H]2[C@@H](C1)[C@@H](B(O)O)CC[C@H]2C(F)(F)F C11H20BF3N2O2
N 4.0302 -1.7106 -1.0335
N 3.6861 -0.9707 0.1418
C 2.5087 -0.1423 -0.0910
C 2.2052 0.6372 1.1749
C 0.9972 1.5508 1.0028
C -0.2542 0.7887 0.5590
C 0.0570 -0.0149 -0.7148
C 1.2694 -0.9211 -0.5149
C -1.1448 -0.8066 -1.2470
B -1.6154 -2.0534 -0.3900
O -1.4363 -2.1114 0.9599
O -2.2720 -3.1103 -0.9640
C -2.3300 0.1475 -1.4671
C -2.6727 0.9052 -0.1927
C -1.4650 1.7040 0.3040
C -1.8593 2.5137 1.5240
F -1.9496 1.7572 2.6268
F -0.9923 3.5006 1.7934
F -3.0531 3.1076 1.3655
H 5.0235 -1.8878 -0.9945
H 3.5588 -2.6081 -1.0592
H 3.4872 -1.6019 0.9124
H 2.7784 0.5541 -0.8899
H 3.0811 1.2183 1.4644
H 2.0065 -0.0719 1.9868
H 0.8133 2.0703 1.9406
H 1.2281 2.3201 0.2582
H -0.5302 0.0807 1.3446
H 0.3227 0.7204 -1.4891
H 1.0411 -1.6609 0.2614
H 1.4710 -1.4604 -1.4437
H -0.8513 -1.1998 -2.2290
H -1.8100 -2.9169 1.3270
H -2.3641 -3.0295 -1.9130
H -3.2111 -0.3927 -1.8209
H -2.0678 0.8679 -2.2480
H -3.5092 1.5766 -0.3768
H -2.9815 0.2069 0.5896
H -1.1955 2.4436 -0.4578

Rotational constants (GHz): 0.462, 0.278, 0.199

NN[C@@H]1CC[C@@H]2[C@H](C1)[C@@H](B(O)O)CC[C@H]2C(F)(F)F, C11H20BF3N2O2:

39
NN[C@@H]1CC[C@@H]2[C@H](C1)[C@@H](B(O)O)CC[C@H]2C(F)(F)F C11H20BF3N2O2
N -3.5598 1.3582 -1.7324
N -2.5866 2.2057 -1.1173
C -1.6241 1.4088 -0.3636
C -0.7902 2.3356 0.5054
C 0.2824 1.5584 1.2597
C 1.1870 0.7734 0.3049
C 0.3674 -0.1590 -0.6052
C -0.7204 0.6461 -1.3195
C -0.1859 -1.3782 0.1543
B -0.9896 -2.3414 -0.8048
O -2.2351 -2.8384 -0.5266
O -0.3988 -2.7449 -1.9632
C 0.9766 -2.1455 0.8054
C 1.7713 -1.2533 1.7533
C 2.2786 0.0373 1.1006
C 3.5295 -0.1937 0.2803
F 4.0277 0.9633 -0.1831
F 4.4982 -0.7575 1.0192
F 3.3473 -0.9871 -0.7836
H -4.3471 1.1930 -1.1144
H -3.9037 1.8292 -2.5563
H -3.0370 2.8559 -0.4824
H -2.1487 0.6934 0.2896
H -0.3212 3.0816 -0.1423
H -1.4297 2.8745 1.2101
H -0.1942 0.8799 1.9721
H 0.8938 2.2467 1.8472
H 1.6764 1.5105 -0.3392
H 1.0324 -0.5551 -1.3753
H -0.2533 1.3838 -1.9783
H -1.3258 -0.0035 -1.9530
H -0.8469 -1.0353 0.9601
H -2.5962 -2.4979 0.2910
H -0.9628 -3.3396 -2.4626
H 0.6002 -3.0047 1.3652
H 1.6238 -2.5402 0.0212
H 1.1262 -0.9673 2.5868
H 2.6108 -1.7987 2.1847
H 2.6277 0.7064 1.8921

Rotational constants (GHz): 0.527, 0.263, 0.208